# Vibrations of CO[C@@](O)(C#N)COc1ccccc1, C10H11NO3 (calculated, isolated molecules, harmonic)

Frequencies (harmonic, cm-1): 30, 42, 74, 101, 128, 150, 183, 209, 222, 239, 295, 377, 412, 420, 449, 494, 504, 512, 578, 596, 622, 677, 701, 764, 779, 830, 856, 900, 949, 979, 999, 1015, 1038, 1051, 1095, 1101, 1117, 1155, 1172, 1190, 1196, 1217, 1245, 1281, 1293, 1330, 1360, 1380, 1445, 1480, 1493, 1503, 1505, 1521, 1536, 1641, 1653, 2294, 3038, 3041, 3104, 3121, 3170, 3188, 3194, 3206, 3214, 3220, 3766
Zero-point energy: 518.2 kJ/mol
Entropy at 298.15 K (vibrations below 60 cm^-1 counted as 60): 481.1 J/(mol K)
Rotational constants (GHz): 1.762, 0.324, 0.295